# Computed conformers (isolated molecules, atoms numbered as in the SMILES, hydrogens last, ±0.4 kJ/mol)

## CC(C)[C@H]1C[C@@H]2CC[C@H](NC(=O)c3cnnc(N)c3)[C@@H]2N1

{"conformer": "1", "shape": "C1-C2-C4-C5 58°; C8-C9-N10-C11 76°; C9-N10-C11-O12 -1°; N10-C11-C13-C14 11°; N16-C17-N18-H40 153°; hydrogen bond N10-H···N21 2.09 Å", "relative_energy_kj_per_mol": 0.00}
{"conformer": "2", "shape": "C1-C2-C4-C5 58°; C8-C9-N10-C11 73°; C9-N10-C11-O12 1°; N10-C11-C13-C14 -163°; N16-C17-N18-H40 150°; hydrogen bond N10-H···N21 2.08 Å", "relative_energy_kj_per_mol": 5.23}
{"conformer": "3", "shape": "C1-C2-C4-C5 58°; C8-C9-N10-C11 87°; C9-N10-C11-O12 -1°; N10-C11-C13-C14 -157°; N16-C17-N18-H40 15°; hydrogen bond N10-H···N21 2.16 Å", "relative_energy_kj_per_mol": 6.26}
{"conformer": "4", "shape": "C1-C2-C4-C5 73°; C8-C9-N10-C11 76°; C9-N10-C11-O12 -7°; N10-C11-C13-C14 13°; N16-C17-N18-H40 -17°; hydrogen bond N10-H···N21 2.07 Å", "relative_energy_kj_per_mol": 7.96}

## COC[P@](C)O/N=C(/S)c1cnc(Cl)c(C#CCN)n1

{"conformer": "1", "shape": "C1-O2-C3-P4 177°; O2-C3-P4-C5 47°; C3-P4-O6-N7 -83°; P4-O6-N7-C8 161°; N7-C8-S9-H29 -161°", "relative_energy_kj_per_mol": 0.00}
{"conformer": "2", "shape": "C1-O2-C3-P4 177°; O2-C3-P4-C5 46°; C3-P4-O6-N7 -88°; P4-O6-N7-C8 161°; N7-C8-S9-H29 5°", "relative_energy_kj_per_mol": 0.04}
{"conformer": "3", "shape": "C1-O2-C3-P4 174°; O2-C3-P4-C5 46°; C3-P4-O6-N7 179°; P4-O6-N7-C8 -172°; N7-C8-S9-H29 163°", "relative_energy_kj_per_mol": 3.96}
{"conformer": "4", "shape": "C1-O2-C3-P4 -174°; O2-C3-P4-C5 175°; C3-P4-O6-N7 -158°; P4-O6-N7-C8 157°; N7-C8-S9-H29 6°", "relative_energy_kj_per_mol": 6.37}
{"conformer": "5", "shape": "C1-O2-C3-P4 174°; O2-C3-P4-C5 46°; C3-P4-O6-N7 -180°; P4-O6-N7-C8 -175°; N7-C8-S9-H29 163°", "relative_energy_kj_per_mol": 10.73}